Electron affinities of radicals (computed, isolated molecules, 298.15 K, machine-learned potential, ±0.02 eV):

radical: anion; electron affinity (eV)
CN(C)CN=CC[S]: CN(C)CN=CC[S-]; 2.412
[O]c1cc(F)on1: [O-]c1cc(F)on1; 3.024